Bonds broken and formed, calculated (gas phase, 298.15 K, bond dissociation enthalpies in kcal/mol, ±0.5 kcal/mol):

O=C(Cl)CCCl + OO → OCCl + O=C(Cl)CO; broken C-C in O=C(Cl)CCCl 83.3, O-O in OO 50.1; formed C-O in OCCl 94.6, C-O in O=C(Cl)CO 89.3; ΔH 133.4 - 183.9 = -50.5 kcal/mol

O=C(Cl)CCF + F → O=C(F)Cl + CCF; broken C-C in O=C(Cl)CCF 86.2, F-H in F 136.3; formed C-F in O=C(F)Cl 112.5, C-H in CCF 102.9; ΔH 222.5 - 215.4 = 7.1 kcal/mol

O=C(Cl)CCO + Cl → OCCl + CC(=O)Cl; broken C-C in O=C(Cl)CCO 83.9, Cl-H in Cl 103.0; formed C-Cl in OCCl 83.2, C-H in CC(=O)Cl 97.9; ΔH 186.9 - 181.1 = 5.8 kcal/mol

O=C(Cl)Cc1ccc([N+](=O)[O-])cc1 + OO → O=[N+]([O-])c1ccc(CO)cc1 + O=C(O)Cl; broken C-C in O=C(Cl)Cc1ccc([N+](=O)[O-])cc1 72.1, O-O in OO 50.1; formed C-O in O=[N+]([O-])c1ccc(CO)cc1 80.4, C-O in O=C(O)Cl 103.2; ΔH 122.2 - 183.6 = -61.4 kcal/mol

C#CCC(=O)CC(C)C + Br → CBr + C#CCC(=O)CCC; broken C-C in C#CCC(=O)CC(C)C 88.6, Br-H in Br 87.2; formed C-Br in CBr 70.2, C-H in C#CCC(=O)CCC 98.9; ΔH 175.8 - 169.1 = 6.7 kcal/mol

C#CCC(=O)CC(N)=O + C → C#CCC + NC(=O)CC=O; broken C-C in C#CCC(=O)CC(N)=O 72.6, C-H in C 104.7; formed C-C in C#CCC 78.9, C-H in NC(=O)CC=O 90.2; ΔH 177.3 - 169.1 = 8.2 kcal/mol